Geometry (calculated, gas phase, Å, at the energy minimum)

29
C10H14N4O
H -1.67 -0.54 0.74
H -2.48 -0.06 -1.46
N -0.52 1.09 0.25
H -1.84 -0.11 3.11
C -1.45 0.02 -1.82
H -0.02 2.55 -2.59
H -0.96 -0.95 -1.70
H 0.85 -0.35 2.16
H 1.48 -3.73 -1.86
H -0.17 -3.41 0.29
H 2.33 0.08 -0.28
C -0.70 1.09 -1.09
N 0.23 2.14 0.67
C 1.37 -2.90 -1.19
C 0.56 -2.72 -0.10
H 1.07 3.74 -0.37
C 0.49 2.83 -0.44
C 0.86 -1.44 0.44
N 2.15 -1.78 -1.32
C -1.42 0.68 2.49
H -1.48 0.27 -2.88
H -2.22 1.38 2.22
C -0.88 0.04 1.22
N 0.21 -0.84 1.55
C 1.85 -0.88 -0.34
H -0.00 1.95 2.64
H 2.86 -1.66 -2.02
O -0.41 1.31 3.24
C -0.07 2.22 -1.57

Structure: Cc1ccnn1[C@H](CO)Nc1cc[nH]c1